Electron affinities of radicals (computed, isolated molecules, 298.15 K, ±1.8 kJ/mol)

radical: anion; electron affinity (kJ/mol)
[O]CCSCCCl: [O-]CCSCCCl; 246